Reaction energies (computed, isolated molecules, 298.15 K, ±2 to 4 kJ/mol)

reaction	type	heat of reaction (kJ/mol)	ΔG (kJ/mol)	log10 K
C=Cc1ccc(C#CC)o1 + O -> CC#Cc1ccc(CCO)o1	addition of water to the C=C bond	-27	19	-3.3
C=Cc1ccc(C#CC)o1 + [H][H] -> CC#Cc1ccc(CC)o1	hydrogenation of the C=C bond	-114	-79	13.9
C=Cc1ccc(C#CC)o1 + O[N+](=O)[O-] -> C=Cc1cc([N+](=O)[O-])c(C#CC)o1 + O	nitration of the aromatic ring with nitric acid	-110	-105	18.4
C=Cc1ccc(C#CC)o1 + ClCl -> C=Cc1ccc(C#CCCl)o1 + Cl	chlorination of a saturated carbon	-99	-95	16.7
C=Cc1ccc(C#CC)o1 + Br -> CC#Cc1ccc(CCBr)o1	addition of hydrogen bromide to the C=C bond	-57	-14	2.5
C=Cc1ccc(C#CC)o1 + C -> C=C + CC#Cc1ccc(C)o1	exchange of groups with methane	32	27	-4.7
C=Cc1ccc(C#CC)o1 + [H][H] -> C=Cc1ccc(C=CC)o1	hydrogenation of the C#C bond to C=C	-176	-135	23.6
C=Cc1ccc(C#CC)o1 + ClCl -> C=Cc1cc(Cl)c(C#CC)o1 + Cl	chlorination of the aromatic ring	-111	-109	19.1
C=CC1CC(=O)N(C=C)C1 + Cl -> C=CC1CC(=O)N(C(C)Cl)C1	addition of hydrogen chloride to the C=C bond	-60	-16	2.8
C=CC1CC(=O)N(C=C)C1 + C=CC=C -> C=CC1CC(=O)N(C2CC=CCC2)C1	Diels-Alder reaction with 1,3-butadiene	-150	-89	15.6
C=CC1CC(=O)N(C=C)C1 + BrBr -> C=CN1CC(C(Br)CBr)CC1=O	addition of bromine to the C=C bond	-122	-72	12.5
C=CC1CC(=O)N(C=C)C1 + ClCl -> C=CN1CC(Cl)(C=C)CC1=O + Cl	chlorination of a saturated carbon	-123	-119	20.8
C=CC1CC(=O)N(C=C)C1 + C -> C=C + C=CN1CC(C)CC1=O	exchange of groups with methane	20	17	-3.0
C=CC1CC(=O)N(C=C)C1 + BrBr -> C=CC1CC(=O)N(C(Br)CBr)C1	addition of bromine to the C=C bond	-109	-61	10.7
C=CC1CC(=O)N(C=C)C1 + Br -> C=CC1CC(=O)N(CCBr)C1	addition of hydrogen bromide to the C=C bond	-53	-8	1.5
C=CC1CC(=O)N(C=C)C1 + ClCl -> C=CC1CC(=O)N(C=C)C1Cl + Cl	chlorination of a saturated carbon	-130	-126	22.2
O=C(c1nn[nH]n1)N(B(O)O)C1(O)CCCNC1 + O -> O=C(O)c1nn[nH]n1 + OB(O)NC1(O)CCCNC1	hydrolysis of the C(=O)-N bond	-28	-38	6.6
O=C(c1nn[nH]n1)N(B(O)O)C1(O)CCCNC1 -> O=C(c1nn[nH]n1)N(B(O)O)C1=CCCNC1 + O	loss of water	16	-36	6.2
O=C(c1nn[nH]n1)N(B(O)O)C1(O)CCCNC1 + ClCl -> O=C(c1nn[nH]n1)N(B(O)O)C1(O)CCCNC1Cl + Cl	chlorination of a saturated carbon	-145	-140	24.5
O=C(c1nn[nH]n1)N(B(O)O)C1(O)CCCNC1 + ClCl -> O=C(c1nn[nH]n1)N(B(O)O)C1(O)CCC(Cl)NC1 + Cl	chlorination of a saturated carbon	-140	-135	23.7
O=C(c1nn[nH]n1)N(B(O)O)C1(O)CCCNC1 -> O=C(c1nn[nH]n1)N(B(O)O)C1=CNCCC1 + O	loss of water	-3	-56	9.7
CC1C=CCCC1C + Br -> CC1CCCC(Br)C1C	addition of hydrogen bromide to the C=C bond	-76	-28	4.8
CC1C=CCCC1C + ClCl -> CC1CCC=CC1(C)Cl + Cl	chlorination of a saturated carbon	-138	-134	23.5
CC1C=CCCC1C + BrBr -> CC1CCC(Br)C(Br)C1C	addition of bromine to the C=C bond	-131	-81	14.1
CC1C=CCCC1C + Br -> CC1CCC(Br)CC1C	addition of hydrogen bromide to the C=C bond	-78	-32	5.6
CC1C=CCCC1C + ClCl -> CC1CCC=CC1CCl + Cl	chlorination of a saturated carbon	-119	-116	20.4
CC1C=CCCC1C + O -> CC1CCC(O)CC1C	addition of water to the C=C bond	-43	6	-1.0
CC1C=CCCC1C + Cl -> CC1CCCC(Cl)C1C	addition of hydrogen chloride to the C=C bond	-68	-21	3.7
CC1C=CCCC1C + O -> CC1CCCC(O)C1C	addition of water to the C=C bond	-43	5	-0.9
CC(=O)n1cnnn1 + CO -> COC(C)(O)n1cnnn1	addition of methanol to the carbonyl group	-27	28	-4.9
CC(=O)n1cnnn1 + O[N+](=O)[O-] -> CC(=O)n1nnnc1[N+](=O)[O-] + O	nitration of the aromatic ring with nitric acid	-49	-44	7.8
CC(=O)n1cnnn1 + C -> CC + O=Cn1cnnn1	exchange of groups with methane	49	46	-8.1
CC(=O)n1cnnn1 + CN -> CN=C(C)n1cnnn1 + O	imine formation with methylamine	4	6	-1.1
CC(=O)n1cnnn1 + NO -> CC(=NO)n1cnnn1 + O	oxime formation	-18	-13	2.3
CC(=O)n1cnnn1 + C#N -> CC(O)(C#N)n1cnnn1	addition of hydrogen cyanide to the carbonyl group	-1	47	-8.3
CC(=O)n1cnnn1 + O -> CC(O)(O)n1cnnn1	hydration of the carbonyl group	-10	40	-7.0
CC(=O)n1cnnn1 + ClCl -> CC(=O)n1nnnc1Cl + Cl	chlorination of the aromatic ring	-90	-88	15.3
O=C1CC(Cc2ccccc2)CN1S + O[N+](=O)[O-] -> O=C1CC(Cc2ccc([N+](=O)[O-])cc2)CN1S + O	nitration of the aromatic ring with nitric acid	-125	-118	20.7
O=C1CC(Cc2ccccc2)CN1S + ClCl -> O=C1CC(Cc2ccc(Cl)cc2)CN1S + Cl	chlorination of the aromatic ring	-122	-119	20.8
O=C1CC(Cc2ccccc2)CN1S + ClCl -> O=C1CC(C(Cl)c2ccccc2)CN1S + Cl	chlorination of a saturated carbon	-124	-121	21.2
O=C1CC(Cc2ccccc2)CN1S + O[N+](=O)[O-] -> O=C1CC(Cc2cccc([N+](=O)[O-])c2)CN1S + O	nitration of the aromatic ring with nitric acid	-122	-115	20.1
O=C1CC(Cc2ccccc2)CN1S + ClCl -> O=C1CC(Cc2cccc(Cl)c2)CN1S + Cl	chlorination of the aromatic ring	-120	-117	20.4
O=C1CC(Cc2ccccc2)CN1S + ClCl -> O=C1CC(Cl)(Cc2ccccc2)CN1S + Cl	chlorination of a saturated carbon	-128	-122	21.5
O=C1CC(Cc2ccccc2)CN1S + C -> CC1CC(=O)N(S)C1 + Cc1ccccc1	exchange of groups with methane	14	0	-0.1
NC1CCC(NO)C1 + ClCl -> NC1CCC(Cl)(NO)C1 + Cl	chlorination of a saturated carbon	-142	-138	24.2
NC1CCC(NO)C1 + ClCl -> NC1CC(NO)CC1Cl + Cl	chlorination of a saturated carbon	-134	-130	22.8
O=NOCCCCl + ClCl -> O=NOC(Cl)CCCl + Cl	chlorination of a saturated carbon	-130	-127	22.3
O=NOCCCCl -> C=CCON=O + Cl	loss of hydrogen chloride	67	22	-3.9
O=NOCCCCl + C -> CCCON=O + CCl	exchange of groups with methane	18	12	-2.1
O=NOCCCCl + O -> OCCCCl + O=NO	hydrolysis of the nitrite	22	17	-2.9
O=NOCCCCl + C -> CCCl + CCON=O	exchange of groups with methane	10	0	-0.1
O=NOCCCCl + O -> O=NOCCCO + Cl	exchange of chlorine for hydroxyl	25	26	-4.5
O=NOCCCCl + ClCl -> O=NOCCC(Cl)Cl + Cl	chlorination of a saturated carbon	-112	-109	19.2